Binding of pairs of molecules (calculated, isolated molecules, best geometry found, against the relaxed molecules far apart, ±0.004 eV)

{"pair": "NCCC1CC1 with fluoroform, FC(F)F", "interaction_energy_ev": -0.189, "closest_contact": "N···H 2.28 Å"}